Distorted molecules, calculated positions (Å), displacements from the relaxed shape (Å), forces (eV/Å, ±0.009) and work on the way back, half of force times distance (eV). Atoms in the order of the SMILES, hydrogens last

Cc1ccc(/C=C(\O)CC(C)C)cc1

atom,x (Å),y (Å),z (Å),dx (Å),dy (Å),dz (Å),Fx (eV/Å),Fy (eV/Å),Fz (eV/Å),work (eV)
C1,-5.385,-0.194,-1.336,-0.011,-0.020,0.019,1.214,1.224,-2.300,0.041
C2,-3.865,-0.231,-1.173,0.022,0.022,-0.012,-0.954,-1.068,-0.369,0.020
C3,-3.080,-0.949,-2.087,0.000,-0.033,0.003,-1.027,0.934,0.210,0.015
C4,-1.735,-1.001,-1.894,-0.027,0.006,0.020,1.924,-1.406,-1.309,0.043
C5,-1.091,-0.452,-0.800,-0.010,-0.017,0.000,0.301,0.964,1.179,0.010
C6,0.373,-0.525,-0.653,-0.004,0.014,-0.007,1.163,-0.347,-0.138,0.004
C7,1.206,0.472,-0.222,0.015,0.025,0.015,-1.343,-0.937,-0.518,0.026
O8,0.765,1.723,0.130,-0.005,0.021,0.040,-0.515,-0.226,-0.281,0.007
C9,2.674,0.303,-0.106,0.003,-0.012,-0.011,0.480,0.690,0.835,0.008
C10,3.207,0.557,1.334,0.031,-0.018,0.005,-1.203,0.414,-0.058,0.023
C11,4.726,0.443,1.362,0.031,-0.034,0.005,-2.018,1.685,-1.034,0.063
C12,2.530,-0.408,2.331,-0.022,-0.014,0.008,0.627,1.238,0.002,0.016
C13,-1.894,0.216,0.160,-0.002,0.009,0.019,1.029,-0.711,-1.206,0.016
C14,-3.237,0.291,-0.060,0.033,-0.011,-0.015,-2.027,1.141,1.190,0.049
H15,-5.611,0.096,-2.424,0.010,-0.001,-0.044,0.149,-0.458,1.535,0.033
H16,-5.847,-1.126,-1.143,0.000,0.008,0.002,-0.332,-1.045,0.188,0.004
H17,-5.830,0.544,-0.709,-0.013,-0.023,-0.017,-0.274,0.554,0.487,0.009
H18,-3.511,-1.363,-2.983,0.025,-0.001,-0.018,-0.165,-0.173,-0.060,0.001
H19,-1.109,-1.545,-2.647,-0.005,-0.028,0.005,-0.568,0.576,0.737,0.005
H20,0.878,-1.472,-0.986,0.032,-0.005,-0.043,-0.574,1.063,0.380,0.020
H21,-0.187,1.792,-0.107,-0.017,0.019,0.003,0.897,-0.110,0.210,0.008
H22,2.984,-0.678,-0.413,0.020,0.012,-0.006,-0.131,-0.635,-0.174,0.005
H23,3.172,0.994,-0.779,0.024,-0.032,-0.005,0.050,0.291,-0.125,0.004
H24,2.883,1.590,1.603,-0.001,-0.001,0.000,0.428,-0.572,-0.136,0.000
H25,5.127,1.185,0.693,-0.024,0.004,0.033,0.365,0.118,-0.430,0.011
H26,5.026,-0.506,1.090,0.009,0.023,0.010,0.752,-2.042,-0.670,0.023
H27,5.076,0.669,2.303,-0.006,-0.019,-0.051,0.852,0.363,2.177,0.062
H28,2.904,-0.182,3.335,-0.017,0.023,0.005,-0.040,-0.266,-0.104,0.003
H29,2.801,-1.398,2.043,-0.001,0.027,-0.017,0.069,-0.943,0.054,0.013
H30,1.449,-0.311,2.354,-0.016,0.000,0.018,-0.098,0.011,-0.165,0.001
H31,-1.471,0.649,1.035,-0.018,0.046,-0.014,0.309,0.112,0.557,0.004
H32,-3.884,0.805,0.693,-0.012,0.000,-0.008,0.658,-0.441,-0.667,0.001

Sum of the work: 0.545 eV. Energy above the relaxed shape: 0.540 eV

CCCC(=O)/N=C\[Si](C)(C)C

atom,x (Å),y (Å),z (Å),dx (Å),dy (Å),dz (Å),Fx (eV/Å),Fy (eV/Å),Fz (eV/Å),work (eV)
C1,3.249,-1.655,2.006,-0.039,0.091,-0.054,4.269,-2.242,0.790,0.207
C2,2.234,-0.669,1.860,-0.006,-0.008,-0.010,-1.145,3.473,-0.519,0.008
C3,2.203,-0.200,0.354,0.013,-0.025,-0.079,-2.158,-0.808,2.648,0.109
C4,1.116,0.760,0.122,-0.066,-0.162,-0.083,-0.008,5.743,3.795,0.622
O5,0.670,1.476,1.090,0.073,-0.027,-0.003,0.486,-2.590,-2.955,-0.057
N6,1.018,1.275,-1.179,-0.026,-0.017,-0.034,4.890,-0.617,2.462,0.100
C7,-0.027,1.223,-1.763,0.071,0.026,-0.048,-6.751,-1.710,-4.461,0.155
Si8,-1.725,0.435,-1.133,0.015,-0.083,-0.114,-1.814,2.583,0.627,0.157
C9,-1.546,-0.957,0.068,-0.110,-0.010,-0.028,6.762,-0.405,-0.853,0.358
C10,-2.823,1.954,-0.153,-0.201,0.064,-0.030,4.871,-5.542,5.142,0.744
C11,-2.804,0.037,-2.651,-0.096,0.054,-0.128,7.400,-18.846,12.449,1.661
H12,3.158,-2.568,1.389,0.059,0.027,-0.014,-0.434,0.315,0.435,0.012
H13,3.322,-1.911,3.075,0.027,0.201,-0.010,0.051,-0.464,-0.399,0.044
H14,4.324,-1.319,1.748,0.038,0.049,-0.085,-1.644,-0.014,0.277,0.043
H15,2.431,0.214,2.581,-0.013,0.029,0.056,-0.183,-1.106,-1.488,0.057
H16,1.284,-1.032,2.225,0.029,0.005,0.069,-0.494,-0.213,-0.343,0.020
H17,3.116,0.312,0.201,-0.045,0.101,0.088,0.966,0.080,-0.970,0.060
H18,1.904,-1.011,-0.271,-0.054,-0.019,-0.015,1.041,-1.035,-0.724,0.013
H19,-0.101,1.394,-2.906,0.013,-0.172,-0.161,0.486,0.655,1.643,0.185
H20,-0.949,-0.604,0.978,0.036,0.043,-0.063,-1.471,-0.322,-0.897,0.005
H21,-2.433,-1.413,0.252,-0.046,0.020,-0.065,-2.427,-1.536,0.851,-0.013
H22,-0.676,-1.783,-0.360,0.115,-0.095,0.020,-2.681,1.881,0.840,0.235
H23,-3.744,1.580,0.333,-0.149,0.028,0.094,0.554,0.734,-0.595,0.059
H24,-1.880,2.264,0.711,0.146,0.045,-0.017,-3.059,-0.939,-2.100,0.227
H25,-2.730,2.669,-0.801,0.057,-0.078,-0.025,-0.746,4.418,-3.550,0.149
H26,-2.903,0.656,-3.165,-0.057,-0.156,0.054,-3.030,16.855,-13.967,1.605
H27,-3.651,-0.425,-2.276,0.047,-0.048,-0.038,-1.847,-0.747,0.425,0.034
H28,-2.154,-0.877,-3.253,0.049,-0.055,-0.193,-1.884,2.398,1.436,0.251

Sum of the work: 7.048 eV. Energy above the relaxed shape: 6.560 eV